# Interaction energies, computed (isolated molecules, molecules kept rigid in the shapes that they have in contact, zero with the same shapes far apart, ±0.1 kcal/mol)

## O=C(O)[C@@H]1CO1 and fluoromethane (CF), H···F

| distance (Å) | energy (kcal/mol) |
| --- | --- |
| 1.41 | -1.2 |
| 1.61 | -6.3 |
| 1.81 | -7.4 |
| 2.01 | -6.8 |
| 2.21 | -5.8 |
| 2.51 | -4.4 |
| 2.81 | -3.2 |
| 3.31 | -1.9 |
| 3.81 | -1.2 |
| 4.81 | -0.6 |
| 5.81 | -0.3 |
| 7.81 | -0.1 |

## S=CCl and benzonitrile (N#Cc1ccccc1), Cl···C

| distance (Å) | energy (kcal/mol) |
| --- | --- |
| 3.26 | -2.6 |
| 3.46 | -4.0 |
| 3.66 | -4.3 |
| 3.86 | -4.1 |
| 4.06 | -3.7 |
| 4.36 | -2.9 |
| 4.66 | -2.3 |
| 5.16 | -1.5 |
| 5.66 | -1.0 |
| 6.66 | -0.5 |
| 7.66 | -0.3 |
| 9.66 | -0.1 |

## CC#CCN and aniline (Nc1ccccc1), N···H

| distance (Å) | energy (kcal/mol) |
| --- | --- |
| 1.76 | -4.3 |
| 1.96 | -6.8 |
| 2.16 | -7.4 |
| 2.36 | -7.0 |
| 2.56 | -6.3 |
| 2.86 | -5.1 |
| 3.16 | -4.1 |
| 3.66 | -2.7 |
| 4.16 | -1.7 |
| 5.16 | -0.8 |
| 6.16 | -0.4 |
| 8.16 | -0.1 |

## CBNC(C)=O and fluoroform (FC(F)F), O···C

| distance (Å) | energy (kcal/mol) |
| --- | --- |
| 2.73 | -2.2 |
| 2.93 | -5.0 |
| 3.13 | -5.6 |
| 3.33 | -5.2 |
| 3.53 | -4.6 |
| 3.83 | -3.5 |
| 4.13 | -2.7 |
| 4.63 | -1.7 |
| 5.13 | -1.1 |
| 6.13 | -0.5 |
| 7.13 | -0.3 |
| 9.13 | -0.1 |

## trimethylamine (CN(C)C) and glyoxal (O=CC=O), N···C

| distance (Å) | energy (kcal/mol) |
| --- | --- |
| 2.22 | -3.9 |
| 2.42 | -8.2 |
| 2.62 | -9.2 |
| 2.82 | -8.7 |
| 3.02 | -7.6 |
| 3.32 | -5.8 |
| 3.62 | -4.2 |
| 4.12 | -2.5 |
| 4.62 | -1.5 |
| 5.62 | -0.6 |
| 6.62 | -0.3 |
| 8.62 | -0.1 |

## hydrogen cyanide (C#N) and toluene (Cc1ccccc1), C···C

| distance (Å) | energy (kcal/mol) |
| --- | --- |
| 2.85 | -2.8 |
| 3.05 | -4.7 |
| 3.25 | -5.1 |
| 3.45 | -4.9 |
| 3.65 | -4.4 |
| 3.95 | -3.5 |
| 4.25 | -2.7 |
| 4.75 | -1.7 |
| 5.25 | -1.1 |
| 6.25 | -0.5 |
| 7.25 | -0.3 |
| 9.25 | -0.1 |